## Computed effects of one substituent (gas phase, 298.15 K, ±0.02 eV)

### Bond dissociation enthalpy

{"substituent": "methoxy", "molecule": "CON1CCC(c2ccccc2)C1", "product": "CON1C[CH]C(c2ccccc2)C1 + [H]", "bond_dissociation_enthalpy_ev": 4.240}
{"substituent": "benzyl", "molecule": "c1ccc(CN2CCC(c3ccccc3)C2)cc1", "product": "[CH]1CN(Cc2ccccc2)CC1c1ccccc1 + [H]", "bond_dissociation_enthalpy_ev": 4.255}
{"substituent": "carbamoyl", "molecule": "NC(=O)N1CCC(c2ccccc2)C1", "product": "NC(=O)N1C[CH]C(c2ccccc2)C1 + [H]", "bond_dissociation_enthalpy_ev": 4.303}
{"substituent": "chloro", "molecule": "ClN1CCC(c2ccccc2)C1", "product": "ClN1C[CH]C(c2ccccc2)C1 + [H]", "bond_dissociation_enthalpy_ev": 4.243}
{"substituent": "bromo", "molecule": "BrN1CCC(c2ccccc2)C1", "product": "BrN1C[CH]C(c2ccccc2)C1 + [H]", "bond_dissociation_enthalpy_ev": 4.243}
{"substituent": "cyano", "molecule": "N#CN1CCC(c2ccccc2)C1", "product": "N#CN1C[CH]C(c2ccccc2)C1 + [H]", "bond_dissociation_enthalpy_ev": 4.279}
{"substituent": "methoxycarbonyl", "molecule": "COC(=O)N1CCC(c2ccccc2)C1", "product": "COC(=O)N1C[CH]C(c2ccccc2)C1 + [H]", "bond_dissociation_enthalpy_ev": 4.303}
{"substituent": "methylthio", "molecule": "CSN1CCC(c2ccccc2)C1", "product": "CSN1C[CH]C(c2ccccc2)C1 + [H]", "bond_dissociation_enthalpy_ev": 4.212}
{"substituent": "vinyl", "molecule": "C=CN1CCC(c2ccccc2)C1", "product": "C=CN1C[CH]C(c2ccccc2)C1 + [H]", "bond_dissociation_enthalpy_ev": 4.235}
{"substituent": "acetoxy", "molecule": "CC(=O)ON1CCC(c2ccccc2)C1", "product": "CC(=O)ON1C[CH]C(c2ccccc2)C1 + [H]", "bond_dissociation_enthalpy_ev": 4.264}
{"substituent": "hydroxy", "molecule": "ON1CCC(c2ccccc2)C1", "product": "ON1C[CH]C(c2ccccc2)C1 + [H]", "bond_dissociation_enthalpy_ev": 4.240}
{"substituent": "ethynyl", "molecule": "C#CN1CCC(c2ccccc2)C1", "product": "C#CN1C[CH]C(c2ccccc2)C1 + [H]", "bond_dissociation_enthalpy_ev": 4.307}

{"substituent": "4-pyridyl", "molecule": "CC(=O)C(=O)Cc1ccncc1", "product": "C[C]=O + O=[C]Cc1ccncc1", "bond_dissociation_enthalpy_ev": 3.220}
{"substituent": "phenyl", "molecule": "CC(=O)C(=O)Cc1ccccc1", "product": "C[C]=O + O=[C]Cc1ccccc1", "bond_dissociation_enthalpy_ev": 3.219}
{"substituent": "4-cyanophenyl", "molecule": "CC(=O)C(=O)Cc1ccc(C#N)cc1", "product": "C[C]=O + N#Cc1ccc(C[C]=O)cc1", "bond_dissociation_enthalpy_ev": 3.227}
{"substituent": "methoxy", "molecule": "COCC(=O)C(C)=O", "product": "COC[C]=O + C[C]=O", "bond_dissociation_enthalpy_ev": 3.130}
{"substituent": "difluoromethyl", "molecule": "CC(=O)C(=O)CC(F)F", "product": "C[C]=O + O=[C]CC(F)F", "bond_dissociation_enthalpy_ev": 3.229}
{"substituent": "2-hydroxyethyl", "molecule": "CC(=O)C(=O)CCCO", "product": "C[C]=O + O=[C]CCCO", "bond_dissociation_enthalpy_ev": 3.215}
{"substituent": "isopropenyl", "molecule": "C=C(C)CC(=O)C(C)=O", "product": "C=C(C)C[C]=O + C[C]=O", "bond_dissociation_enthalpy_ev": 3.178}
{"substituent": "2-oxopropyl", "molecule": "CC(=O)CCC(=O)C(C)=O", "product": "CC(=O)CC[C]=O + C[C]=O", "bond_dissociation_enthalpy_ev": 3.247}
{"substituent": "cyanomethyl", "molecule": "CC(=O)C(=O)CCC#N", "product": "C[C]=O + N#CCC[C]=O", "bond_dissociation_enthalpy_ev": 3.220}
{"substituent": "acetamido", "molecule": "CC(=O)NCC(=O)C(C)=O", "product": "CC(=O)NC[C]=O + C[C]=O", "bond_dissociation_enthalpy_ev": 3.244}
{"substituent": "oxiranyl", "molecule": "CC(=O)C(=O)CC1CO1", "product": "C[C]=O + O=[C]CC1CO1", "bond_dissociation_enthalpy_ev": 3.207}
{"substituent": "ethynyl", "molecule": "C#CCC(=O)C(C)=O", "product": "C#CC[C]=O + C[C]=O", "bond_dissociation_enthalpy_ev": 3.206}

### Deprotonation enthalpy

{"substituent": "methoxycarbonyl", "molecule": "COC(=O)CCC(=O)OO", "product": "COC(=O)C[CH-]C(=O)OO", "deprotonation_enthalpy_ev": 15.462}
{"substituent": "methylthio", "molecule": "CSCCC(=O)OO", "product": "CSC[CH-]C(=O)OO", "deprotonation_enthalpy_ev": 15.166}
{"substituent": "carboxy", "molecule": "O=C(O)CCC(=O)OO", "product": "O=C(O)C[CH-]C(=O)OO", "deprotonation_enthalpy_ev": 14.812}
{"substituent": "benzyl", "molecule": "O=C(CCCc1ccccc1)OO", "product": "O=C([CH-]CCc1ccccc1)OO", "deprotonation_enthalpy_ev": 15.466}
{"substituent": "H", "molecule": "CCC(=O)OO", "product": "C[CH-]C(=O)OO", "deprotonation_enthalpy_ev": 15.653}
{"substituent": "isopropyl", "molecule": "CC(C)CCC(=O)OO", "product": "CC(C)C[CH-]C(=O)OO", "deprotonation_enthalpy_ev": 15.520}
{"substituent": "phenyl", "molecule": "O=C(CCc1ccccc1)OO", "product": "O=C([CH-]Cc1ccccc1)OO", "deprotonation_enthalpy_ev": 15.401}
{"substituent": "trifluoromethyl", "molecule": "O=C(CCC(F)(F)F)OO", "product": "O=C([CH-]CC(F)(F)F)OO", "deprotonation_enthalpy_ev": 15.114}